## Electron affinities of radicals, computed (isolated molecules, 298.15 K, ±0.02 eV)

{"radical": "COCOC(=O)[CH]C#N", "anion": "COCOC(=O)[CH-]C#N", "electron_affinity_ev": 2.997}